Bond lengths and angles (calculated, isolated molecules, atoms numbered as in the SMILES, hydrogens last):

CO[C@@](O)(COC(F)(F)F)B(O)O:

bond: length (Å)
- C1-O2: 1.417
- O2-C3: 1.408
- C3-O4: 1.416
- C3-C5: 1.516
- C5-O6: 1.438
- O6-C7: 1.337
- C7-F8: 1.339
- C7-F9: 1.336
- C7-F10: 1.320
- C3-B11: 1.608
- B11-O12: 1.352
- B11-O13: 1.354
- C1-H14: 1.090
- C1-H15: 1.085
- C1-H16: 1.094
- O4-H17: 0.963
- C5-H18: 1.087
- C5-H19: 1.089
- O12-H20: 0.963
- O13-H21: 0.960

angle: value (degrees)
- C1-O2-C3: 113.7
- O2-C3-O4: 111.2
- O2-C3-C5: 105.5
- O2-C3-B11: 113.4
- O4-C3-C5: 110.4
- O4-C3-B11: 105.6
- C5-C3-B11: 110.9
- C3-C5-O6: 106.6
- C5-O6-C7: 115.2
- O6-C7-F8: 112.5
- O6-C7-F9: 112.5
- O6-C7-F10: 108.3
- F8-C7-F9: 106.6
- F8-C7-F10: 108.2

CO[C@@](O)(COc1ccccc1)B(O)O:

bond: length (Å)
- C1-O2: 1.420
- O2-C3: 1.408
- C3-O4: 1.422
- C3-C5: 1.520
- C5-O6: 1.416
- O6-C7: 1.366
- C7:C8: 1.394
- C8:C9: 1.385
- C9:C10: 1.394
- C10:C11: 1.386
- C11:C12: 1.395
- C3-B13: 1.618
- B13-O14: 1.350
- B13-O15: 1.352
- C12:C7: 1.390
- C1-H16: 1.091
- C1-H17: 1.085
- C1-H18: 1.093
- O4-H19: 0.963
- C5-H20: 1.092
- C5-H21: 1.095
- C8-H22: 1.081
- C9-H23: 1.081
- C10-H24: 1.080
- C11-H25: 1.081
- C12-H26: 1.079
- O14-H27: 0.963
- O15-H28: 0.961

angle: value (degrees)
- C1-O2-C3: 114.2
- O2-C3-O4: 110.4
- O2-C3-C5: 105.0
- O2-C3-B13: 113.0
- O4-C3-C5: 108.2
- O4-C3-B13: 106.4
- C5-C3-B13: 113.8
- C3-C5-O6: 108.4
- C5-O6-C7: 117.4
- O6-C7-C8: 115.7
- O6-C7-C12: 124.0
- C8-C7-C12: 120.4
- C7-C8-C9: 119.8
- C8-C9-C10: 120.5

CO[C@@](O)(CP(C)C)C(=O)O:

bond: length (Å)
- C1-O2: 1.422
- O2-C3: 1.409
- C3-O4: 1.387
- C3-C5: 1.523
- C5-P6: 1.848
- P6-C7: 1.831
- P6-C8: 1.826
- C3-C9: 1.552
- C9=O10: 1.205
- C9-O11: 1.326
- C1-H12: 1.085
- C1-H13: 1.093
- C1-H14: 1.088
- O4-H15: 0.969
- C5-H16: 1.091
- C5-H17: 1.092
- C7-H18: 1.089
- C7-H19: 1.091
- C7-H20: 1.089
- C8-H21: 1.091
- C8-H22: 1.087
- C8-H23: 1.089
- O11-H24: 0.979

angle: value (degrees)
- C1-O2-C3: 114.3
- O2-C3-O4: 112.1
- O2-C3-C5: 105.8
- O2-C3-C9: 108.8
- O4-C3-C5: 109.6
- O4-C3-C9: 107.3
- C5-C3-C9: 113.3
- C3-C5-P6: 113.6
- C5-P6-C7: 99.4
- C5-P6-C8: 101.8
- C7-P6-C8: 100.4
- C3-C9-O10: 120.6
- C3-C9-O11: 117.5
- O10-C9-O11: 121.9

CO[C@@](O)(CS(C)(=O)=O)N(C)C:

bond: length (Å)
- C1-O2: 1.426
- O2-C3: 1.407
- C3-O4: 1.385
- C3-C5: 1.541
- C5-S6: 1.780
- S6-C7: 1.761
- S6=O8: 1.444
- S6=O9: 1.432
- C3-N10: 1.445
- N10-C11: 1.454
- N10-C12: 1.452
- C1-H13: 1.089
- C1-H14: 1.087
- C1-H15: 1.086
- O4-H16: 0.970
- C5-H17: 1.088
- C5-H18: 1.090
- C7-H19: 1.086
- C7-H20: 1.084
- C7-H21: 1.088
- C11-H22: 1.089
- C11-H23: 1.083
- C11-H24: 1.100
- C12-H25: 1.086
- C12-H26: 1.089
- C12-H27: 1.099

angle: value (degrees)
- C1-O2-C3: 114.2
- O2-C3-O4: 112.3
- O2-C3-C5: 104.6
- O2-C3-N10: 109.6
- O4-C3-C5: 111.4
- O4-C3-N10: 106.2
- C5-C3-N10: 112.9
- C3-C5-S6: 116.4
- C5-S6-C7: 105.9
- C5-S6-O8: 107.8
- C5-S6-O9: 107.2
- C7-S6-O8: 107.9
- C7-S6-O9: 108.1
- O8-S6-O9: 119.1

CO[C@@](O)(CS(C)(=O)=O)S(C)(=O)=O:

bond: length (Å)
- C1-O2: 1.427
- O2-C3: 1.387
- C3-O4: 1.382
- C3-C5: 1.525
- C5-S6: 1.783
- S6-C7: 1.760
- S6=O8: 1.445
- S6=O9: 1.429
- C3-S10: 1.868
- S10-C11: 1.766
- S10=O12: 1.435
- S10=O13: 1.433
- C1-H14: 1.089
- C1-H15: 1.088
- C1-H16: 1.085
- O4-H17: 0.975
- C5-H18: 1.088
- C5-H19: 1.089
- C7-H20: 1.084
- C7-H21: 1.088
- C7-H22: 1.086
- C11-H23: 1.088
- C11-H24: 1.085
- C11-H25: 1.084

angle: value (degrees)
- C1-O2-C3: 116.7
- O2-C3-O4: 114.2
- O2-C3-C5: 106.5
- O2-C3-S10: 111.9
- O4-C3-C5: 113.9
- O4-C3-S10: 104.5
- C5-C3-S10: 105.7
- C3-C5-S6: 113.7
- C5-S6-C7: 106.3
- C5-S6-O8: 107.0
- C5-S6-O9: 107.2
- C7-S6-O8: 108.1
- C7-S6-O9: 108.2
- O8-S6-O9: 119.4